Computed conformers (gas phase, atoms numbered as in the SMILES, hydrogens last, ±0.1 kcal/mol)

FC(F)(F)[C@H]1CCC[C@H](C(F)(F)F)O1

conformer,shape,ΔE (kcal/mol)
1,F1-C2-C5-C6 180°; C8-C9-C10-F11 180°; C2 on C5 axial; C10 on C9 equatorial,0.00
2,F1-C2-C5-C6 176°; C8-C9-C10-F11 -62°,2.42
3,F1-C2-C5-C6 -57°; C8-C9-C10-F11 -178°,3.63

FC(F)(F)[C@H]1CCC[C@@H](C(F)(F)F)O1

conformer,shape,ΔE (kcal/mol)
1,F1-C2-C5-C6 -59°; C8-C9-C10-F11 -61°; C2 on C5 equatorial; C10 on C9 equatorial,0.00
2,F1-C2-C5-C6 175°; C8-C9-C10-F11 55°,4.87